# Bond strengths (computed, isolated molecules, 298.15 K, from a machine-learned potential, ±2 kJ/mol)

## C=CC(C)CCC(C)C

bond: radicals formed, bond dissociation enthalpy (kJ/mol)
C-C: C=C[CH]C + [CH2]CC(C)C, 307.1
C-C: C=C[CH]CCC(C)C + [CH3] (methyl radical), 311.9
C-H: C=C[C](C)CCC(C)C + [H] (hydrogen atom), 348.0
C-C: [CH2]CC(C)C=C + C[CH]C (isopropyl radical), 364.1
C-C: C=CC(C)CC[CH]C + [CH3] (methyl radical), 367.2
C-C: [CH2]C(C)C=C + [CH2]C(C)C, 373.5
C-H: C=CC(C)CC[C](C)C + [H] (hydrogen atom), 403.8
C-H: C=CC(C)[CH]CC(C)C + [H] (hydrogen atom), 412.9
C-H: C=CC(C)C[CH]C(C)C + [H] (hydrogen atom), 413.7
C-C: [CH]=C (vinyl radical) + C[CH]CCC(C)C, 414.7
C-H: [CH2]C(C)CCC(C)C=C + [H] (hydrogen atom), 425.8
C-H: [CH2]C(C=C)CCC(C)C + [H] (hydrogen atom), 426.7
C-H: C=[C]C(C)CCC(C)C + [H] (hydrogen atom), 451.1
C-H: [CH]=CC(C)CCC(C)C + [H] (hydrogen atom), 464.3

## C=CC(C)CCC(N)=O

C-C: C=C[CH]C + [CH2]CC(N)=O, 312.8
C-C: C=C[CH]CCC(N)=O + [CH3] (methyl radical), 316.3
C-H: C=C[C](C)CCC(N)=O + [H] (hydrogen atom), 353.2
C-C: [CH2]C(C)C=C + [CH2]C(N)=O, 366.8
C-C: [CH2]CC(C)C=C + N[C]=O, 368.7
C-H: C=CC(C)C[CH]C(N)=O + [H] (hydrogen atom), 396.7
C-N: C=CC(C)CC[C]=O + [NH2] (amino radical), 413.5
C-H: C=CC(C)[CH]CC(N)=O + [H] (hydrogen atom), 418.2
C-C: [CH]=C (vinyl radical) + C[CH]CCC(N)=O, 419.8
C-H: [CH2]C(C=C)CCC(N)=O + [H] (hydrogen atom), 426.8
C-H: C=[C]C(C)CCC(N)=O + [H] (hydrogen atom), 451.0
C-H: [CH]=CC(C)CCC(N)=O + [H] (hydrogen atom), 465.6
N-H: C=CC(C)CCC([NH])=O + [H] (hydrogen atom), 469.1

## C=CC(C)CCCN

C-C: C=C[CH]C + [CH2]CCN, 306.8
C-C: C=C[CH]CCCN + [CH3] (methyl radical), 312.2
C-C: [CH2]CC(C)C=C + [CH2]N, 341.3
C-H: C=C[C](C)CCCN + [H] (hydrogen atom), 347.7
C-N: [CH2]CCC(C)C=C + [NH2] (amino radical), 356.2
C-C: [CH2]C(C)C=C + [CH2]CN, 374.7
C-H: C=CC(C)CC[CH]N + [H] (hydrogen atom), 387.8
C-H: C=CC(C)[CH]CCN + [H] (hydrogen atom), 414.2
C-C: [CH]=C (vinyl radical) + C[CH]CCCN, 414.5
N-H: C=CC(C)CCC[NH] + [H] (hydrogen atom), 414.5
C-H: C=CC(C)C[CH]CN + [H] (hydrogen atom), 414.7
C-H: [CH2]C(C=C)CCCN + [H] (hydrogen atom), 427.5
C-H: C=[C]C(C)CCCN + [H] (hydrogen atom), 450.8
C-H: [CH]=CC(C)CCCN + [H] (hydrogen atom), 465.4